**Conformers, computed (gas phase, atoms numbered as in the SMILES, hydrogens last, from a machine-learned potential, ±0.1 kcal/mol)**

CC(=O)N[C@]1(Br)CC[C@H](O[C@@]2(F)CCNC2)S[C@@H]1N

conformer	shape	energy above the lowest (kcal/mol)
1	C1-C2-N4-C5 -176°; C2-N4-C5-Br6 -75°; C8-C9-O10-C11 125°; C9-O10-C11-F12 -67°; S17-C18-N19-H37 83°; N4 on C5 equatorial; Br6 on C5 axial; O10 on C9 axial; N19 on C18 axial; hydrogen bond N19-H···O10 2.21 Å	0.00
2	C1-C2-N4-C5 177°; C2-N4-C5-Br6 -73°; C8-C9-O10-C11 137°; C9-O10-C11-F12 64°; S17-C18-N19-H37 88°; N4 on C5 equatorial; Br6 on C5 axial; O10 on C9 axial; N19 on C18 axial; hydrogen bond N19-H···O10 2.23 Å	2.46
3	C1-C2-N4-C5 169°; C2-N4-C5-Br6 -78°; C8-C9-O10-C11 135°; C9-O10-C11-F12 63°; S17-C18-N19-H37 137°; N4 on C5 equatorial; Br6 on C5 axial; O10 on C9 axial; N19 on C18 axial	2.46
4	C1-C2-N4-C5 176°; C2-N4-C5-Br6 -76°; C8-C9-O10-C11 121°; C9-O10-C11-F12 -67°; S17-C18-N19-H37 -80°; N4 on C5 axial; Br6 on C5 equatorial; O10 on C9 equatorial; N19 on C18 equatorial; hydrogen bond N19-H···O3 1.90 Å	2.92
5	C1-C2-N4-C5 -173°; C2-N4-C5-Br6 62°; C8-C9-O10-C11 133°; C9-O10-C11-F12 -65°; S17-C18-N19-H37 -44°; hydrogen bond N4-H···N19 2.07 Å	3.32

CC(=O)N[C@]1(Br)CC[C@@H](O[C@]2(F)CCNC2)S[C@@H]1N

conformer	shape	energy above the lowest (kcal/mol)
1	C1-C2-N4-C5 -170°; C2-N4-C5-Br6 72°; C8-C9-O10-C11 -129°; C9-O10-C11-F12 65°; S17-C18-N19-H37 172°; N4 on C5 axial; Br6 on C5 equatorial; O10 on C9 axial; N19 on C18 equatorial	0.00
2	C1-C2-N4-C5 -171°; C2-N4-C5-Br6 74°; C8-C9-O10-C11 -134°; C9-O10-C11-F12 -60°; S17-C18-N19-H37 171°; N4 on C5 axial; Br6 on C5 equatorial; O10 on C9 axial; N19 on C18 equatorial	1.72
3	C1-C2-N4-C5 -170°; C2-N4-C5-Br6 73°; C8-C9-O10-C11 -134°; C9-O10-C11-F12 -170°; S17-C18-N19-H37 172°; N4 on C5 axial; Br6 on C5 equatorial; O10 on C9 axial; N19 on C18 equatorial	2.97
4	C1-C2-N4-C5 165°; C2-N4-C5-Br6 -71°; C8-C9-O10-C11 -137°; C9-O10-C11-F12 -62°; S17-C18-N19-H37 42°; N4 on C5 equatorial; Br6 on C5 axial; O10 on C9 equatorial; N19 on C18 axial	7.43

CC(=O)N[C@]1(Br)CCCCN1

conformer	shape	energy above the lowest (kcal/mol)
1	C1-C2-N4-C5 17°; C2-N4-C5-Br6 -178°; N4 on C5 equatorial; Br6 on C5 axial	0.00
2	C1-C2-N4-C5 177°; C2-N4-C5-Br6 -171°; N4 on C5 equatorial; Br6 on C5 axial; hydrogen bond N11-H···O3 2.12 Å	1.17
3	C1-C2-N4-C5 -166°; C2-N4-C5-Br6 71°; N4 on C5 equatorial; Br6 on C5 axial	1.53
4	C1-C2-N4-C5 -18°; C2-N4-C5-Br6 -59°; N4 on C5 equatorial; Br6 on C5 axial	2.52
5	C1-C2-N4-C5 -168°; C2-N4-C5-Br6 69°; N4 on C5 axial; Br6 on C5 equatorial	2.81

CC(=O)N[C@]1(Br)NCO[C@@H]2CCCC[C@H]21

conformer	shape	energy above the lowest (kcal/mol)
1	C1-C2-N4-C5 -161°; C2-N4-C5-Br6 76°; N4 on C5 equatorial; Br6 on C5 axial; C11 on C10 equatorial; C14 on C15 equatorial; O9 on C10 equatorial; C5 on C15 equatorial; hydrogen bond N7-H···O3 1.95 Å	0.00
2	C1-C2-N4-C5 -177°; C2-N4-C5-Br6 170°; N4 on C5 equatorial; Br6 on C5 axial; C11 on C10 equatorial; C14 on C15 equatorial; O9 on C10 equatorial; C5 on C15 equatorial; hydrogen bond N7-H···O3 2.13 Å	3.74
3	C1-C2-N4-C5 168°; C2-N4-C5-Br6 -51°; N4 on C5 equatorial; Br6 on C5 axial; C11 on C10 equatorial; C14 on C15 equatorial; O9 on C10 equatorial; C5 on C15 equatorial	8.68
4	C1-C2-N4-C5 9°; C2-N4-C5-Br6 -175°; N4 on C5 equatorial; Br6 on C5 axial; C11 on C10 equatorial; C14 on C15 equatorial; O9 on C10 equatorial; C5 on C15 equatorial	11.25

CC(=O)N[C@]1(Br)NCO[C@@H]2CCCC[C@@H]21

conformer	shape	energy above the lowest (kcal/mol)
1	C1-C2-N4-C5 164°; C2-N4-C5-Br6 -70°	0.00
2	C1-C2-N4-C5 177°; C2-N4-C5-Br6 -68°	0.10
3	C1-C2-N4-C5 173°; C2-N4-C5-Br6 -68°	0.13

CC(=O)N[C@]1(C#N)[C@@H](O)CO[C@@H]1C

conformer	shape	energy above the lowest (kcal/mol)
1	C1-C2-N4-C5 -171°; C2-N4-C5-C6 65°; C5-C8-O9-H19 -66°; hydrogen bond O9-H···O3 2.09 Å	0.00
2	C1-C2-N4-C5 168°; C2-N4-C5-C6 -63°; C5-C8-O9-H19 62°	2.68
3	C1-C2-N4-C5 -175°; C2-N4-C5-C6 -47°; C5-C8-O9-H19 -60°	3.84
4	C1-C2-N4-C5 169°; C2-N4-C5-C6 149°; C5-C8-O9-H19 -75°	4.19
5	C1-C2-N4-C5 -20°; C2-N4-C5-C6 59°; C5-C8-O9-H19 -66°	4.43